# Calculated enthalpies of isomers of C7H14N2O (gas phase, 298.15 K, ±0.8 kJ/mol)

isomer: relative enthalpy (kJ/mol)
C/N=C(\CC(N)=O)C(C)C: 7
C/N=C(/CC(N)=O)C(C)C: 0